Enthalpies of homolysis (calculated, gas phase, 298.15 K, machine-learned potential, ±0.02 eV)

CP(C)C1CC1F

{"bond": "C-F", "radicals_formed": "CP(C)C1[CH]C1 + [F]", "enthalpy_of_homolysis_ev": 5.170}
{"bond": "C-H", "radicals_formed": "CP(C)C1[CH]C1F + [H]", "enthalpy_of_homolysis_ev": 4.696}
{"bond": "C-H", "radicals_formed": "CP(C)C1C[C]1F + [H]", "enthalpy_of_homolysis_ev": 4.655}
{"bond": "C-H", "radicals_formed": "CP(C)[C]1CC1F + [H]", "enthalpy_of_homolysis_ev": 4.379}
{"bond": "C-H", "radicals_formed": "[CH2]P(C)C1CC1F + [H]", "enthalpy_of_homolysis_ev": 4.241}
{"bond": "C-P", "radicals_formed": "C[P]C + FC1[CH]C1", "enthalpy_of_homolysis_ev": 3.582}
{"bond": "C-P", "radicals_formed": "[CH3] + C[P]C1CC1F", "enthalpy_of_homolysis_ev": 3.237}

C#Cc1cccc(F)c1

{"bond": "C-C", "radicals_formed": "[C]#C + Fc1c[c]ccc1", "enthalpy_of_homolysis_ev": 6.046}
{"bond": "C-H", "radicals_formed": "[C]#Cc1cccc(F)c1 + [H]", "enthalpy_of_homolysis_ev": 5.703}
{"bond": "C-F", "radicals_formed": "C#Cc1c[c]ccc1 + [F]", "enthalpy_of_homolysis_ev": 5.476}
{"bond": "C-H", "radicals_formed": "C#Cc1[c]c(F)ccc1 + [H]", "enthalpy_of_homolysis_ev": 5.055}
{"bond": "C-H", "radicals_formed": "C#Cc1cc[c]c(F)c1 + [H]", "enthalpy_of_homolysis_ev": 5.009}
{"bond": "C-H", "radicals_formed": "C#Cc1[c]ccc(F)c1 + [H]", "enthalpy_of_homolysis_ev": 4.984}
{"bond": "C-H", "radicals_formed": "C#Cc1c[c]cc(F)c1 + [H]", "enthalpy_of_homolysis_ev": 4.912}

COc1ccncc1S

{"bond": "C-H", "radicals_formed": "COc1[c]cncc1S + [H]", "enthalpy_of_homolysis_ev": 4.891}
{"bond": "C-H", "radicals_formed": "COc1ccn[c]c1S + [H]", "enthalpy_of_homolysis_ev": 4.676}
{"bond": "C-H", "radicals_formed": "COc1c[c]ncc1S + [H]", "enthalpy_of_homolysis_ev": 4.673}
{"bond": "C-O", "radicals_formed": "C[O] + Sc1[c]ccnc1", "enthalpy_of_homolysis_ev": 4.504}
{"bond": "C-H", "radicals_formed": "[CH2]Oc1ccncc1S + [H]", "enthalpy_of_homolysis_ev": 4.284}
{"bond": "C-S", "radicals_formed": "COc1[c]cncc1 + [SH]", "enthalpy_of_homolysis_ev": 3.824}
{"bond": "S-H", "radicals_formed": "COc1ccncc1[S] + [H]", "enthalpy_of_homolysis_ev": 3.526}
{"bond": "C-O", "radicals_formed": "[CH3] + [O]c1ccncc1S", "enthalpy_of_homolysis_ev": 2.771}